Relaxed molecules: calculated positions (Å); atoms in no particular order

H1: at (1.678, -1.020, -0.989)
O2: at (-2.524, -1.504, -1.131)
C3: at (1.336, -1.442, 1.048)
C4: at (0.844, -1.361, -0.380)
H5: at (-1.338, 2.842, -0.392)
C6: at (-0.346, -0.455, -0.555)
O7: at (2.479, -1.293, 1.389)
H8: at (1.817, 1.028, 0.122)
C9: at (0.902, 1.581, -0.026)
H10: at (-1.912, 1.651, -1.564)
C11: at (-0.255, 0.995, -0.363)
C12: at (-1.510, -1.007, -0.859)
H13: at (0.753, -1.786, 2.783)
H14: at (0.596, -2.377, -0.690)
H15: at (-2.292, 1.455, 0.143)
H16: at (0.943, 2.653, 0.110)
O17: at (0.347, -1.740, 1.909)
C18: at (-1.518, 1.783, -0.555)

Bonds of each atom but hydrogen, with their lengths:
O2: C12 1.162
C3: C4 1.513, O7 1.202, O17 1.345
C4: H1 1.088, C3 1.513, C6 1.506, H14 1.091
C6: C4 1.506, C11 1.465, C12 1.324
O7: C3 1.202
C9: H8 1.079, C11 1.340, H16 1.081
C11: C6 1.465, C9 1.340, C18 1.501
C12: O2 1.162, C6 1.324
O17: C3 1.345, H13 0.965
C18: H5 1.086, H10 1.091, C11 1.501, H15 1.093

Double bonds: O2=C12, C3=O7, C6=C12, C9=C11

SMILES: C=C(C)C(=C=O)CC(=O)O

Atoms in the order of the SMILES: C9, C11, C18, C6, C12, O2, C4, C3, O7, O17

---

C1: at (0.057, 0.215, -0.326)
H2: at (-0.543, -2.000, -1.622)
H3: at (1.326, 1.406, 2.701)
C4: at (1.402, 0.913, 1.734)
C5: at (-2.305, -0.162, -0.235)
H6: at (0.523, 1.309, -1.945)
H7: at (1.793, 1.087, -0.921)
C8: at (0.365, -2.040, -1.019)
H9: at (-3.112, -0.280, -0.953)
H10: at (-2.628, 0.533, 0.543)
C11: at (0.099, 1.009, 0.979)
H12: at (-0.127, 2.052, 0.757)
H13: at (-2.076, -1.126, 0.215)
H14: at (1.221, -1.840, -1.658)
O15: at (-1.198, 0.345, -0.958)
H16: at (1.706, -0.122, 1.866)
O17: at (0.306, -1.112, 0.056)
F18: at (2.428, 1.559, 1.035)
H19: at (0.456, -3.020, -0.560)
N20: at (0.984, 0.650, -1.336)
H21: at (-0.676, 0.628, 1.646)

Bonds of each atom but hydrogen, with their lengths:
C1: C11 1.528, O15 1.411, O17 1.403, N20 1.438
C4: H3 1.088, C11 1.509, H16 1.087, F18 1.399
C5: H9 1.087, H10 1.092, H13 1.088, O15 1.416
C8: H2 1.091, H14 1.087, O17 1.421, H19 1.086
C11: C1 1.528, C4 1.509, H12 1.090, H21 1.091
O15: C1 1.411, C5 1.416
O17: C1 1.403, C8 1.421
F18: C4 1.399
N20: C1 1.438, H6 1.009, H7 1.009

SMILES: COC(N)(CCF)OC

Atoms in the order of the SMILES: C5, O15, C1, N20, C11, C4, F18, O17, C8

---

C1: at (1.173, -0.440, -1.464)
C2: at (1.410, -0.855, -0.005)
H3: at (0.826, -2.811, 0.958)
H4: at (2.449, -1.088, 0.224)
S5: at (-1.149, 2.258, 0.303)
C6: at (-0.677, 2.650, 1.990)
C7: at (-0.732, -2.054, -0.239)
H8: at (1.209, -1.283, -2.154)
H9: at (-1.312, 3.469, 2.313)
C10: at (0.493, -2.024, 0.293)
C11: at (-0.070, 0.941, -0.034)
C12: at (0.878, 0.370, 0.726)
H13: at (0.364, 2.962, 2.032)
C14: at (-0.227, 0.171, -1.335)
H15: at (-0.834, 1.789, 2.638)
H16: at (-0.512, 0.809, -2.170)
C17: at (-1.247, -0.967, -1.149)
H18: at (-1.484, -1.399, -2.127)
H19: at (-1.403, -2.874, -0.017)
H20: at (1.892, 0.320, -1.769)
H21: at (1.138, 0.630, 1.741)
H22: at (-2.186, -0.570, -0.754)

Bonds of each atom but hydrogen, with their lengths:
C1: C2 1.535, H8 1.090, C14 1.533, H20 1.090
C2: C1 1.535, H4 1.089, C10 1.515, C12 1.523
S5: C6 1.795, C11 1.736
C6: S5 1.795, H9 1.086, H13 1.088, H15 1.089
C7: C10 1.336, C17 1.508, H19 1.083
C10: C2 1.515, H3 1.083, C7 1.336
C11: S5 1.736, C12 1.343, C14 1.520
C12: C2 1.523, C11 1.343, H21 1.080
C14: C1 1.533, C11 1.520, H16 1.089, C17 1.539
C17: C7 1.508, C14 1.539, H18 1.095, H22 1.093

Double bonds: C7=C10, C11=C12

SMILES: CSC1=C[C@H]2C=CC[C@@H]1C2

Atoms in the order of the SMILES: C6, S5, C11, C12, C2, C10, C7, C17, C14, C1

---

C1: at (0.808, -0.021, 0.658)
H2: at (2.800, -1.018, -0.429)
C3: at (-0.430, 0.694, 1.122)
O4: at (-2.331, -0.643, 1.711)
N5: at (-2.055, -0.140, -0.481)
N6: at (2.303, -0.527, -1.151)
H7: at (-0.373, 0.812, 2.199)
C8: at (1.169, 0.108, -0.835)
H9: at (2.638, -0.506, -2.096)
O10: at (0.470, 0.742, -1.608)
H11: at (-0.487, 1.659, 0.622)
H12: at (-2.867, -0.669, -0.738)
H13: at (-1.467, 0.283, -1.180)
O14: at (1.527, -0.669, 1.383)
C15: at (-1.704, -0.104, 0.823)

Bonds of each atom but hydrogen, with their lengths:
C1: C3 1.503, C8 1.541, O14 1.209
C3: C1 1.503, H7 1.085, H11 1.088, C15 1.533
O4: C15 1.213
N5: H12 1.003, H13 1.007, C15 1.351
N6: H2 1.005, C8 1.338, H9 1.003
C8: C1 1.541, N6 1.338, O10 1.220
O10: C8 1.220
O14: C1 1.209
C15: C3 1.533, O4 1.213, N5 1.351

Double bonds: C1=O14, O4=C15, C8=O10

SMILES: NC(=O)CC(=O)C(N)=O

Atoms in the order of the SMILES: N5, C15, O4, C3, C1, O14, C8, N6, O10

---

C1: at (0.621, -1.875, -1.582)
C2: at (-1.436, -0.080, -1.086)
H3: at (-0.032, 2.526, 1.877)
C4: at (-0.684, -2.210, -1.925)
H5: at (-2.240, 0.622, -0.901)
C6: at (-1.713, -1.306, -1.678)
H7: at (-0.897, -3.163, -2.386)
N8: at (3.032, 0.685, 2.115)
C9: at (-0.260, 1.560, 1.427)
H10: at (0.109, 0.481, 3.272)
H11: at (1.427, -2.570, -1.774)
C12: at (0.155, 1.574, -0.047)
C13: at (0.894, -0.645, -0.991)
H14: at (0.157, -0.527, 1.829)
H15: at (-2.730, -1.556, -1.948)
C16: at (-0.129, 0.266, -0.735)
H17: at (-0.380, 2.381, -0.549)
C18: at (0.425, 0.451, 2.230)
H19: at (1.220, 1.800, -0.118)
C20: at (1.883, 0.570, 2.186)
H21: at (1.912, -0.390, -0.723)
H22: at (-1.336, 1.406, 1.504)

Bonds of each atom but hydrogen, with their lengths:
C1: C4 1.390, H11 1.081, C13 1.392
C2: H5 1.083, C6 1.389, C16 1.397
C4: C1 1.390, C6 1.392, H7 1.080
C6: C2 1.389, C4 1.392, H15 1.082
N8: C20 1.157
C9: H3 1.090, C12 1.531, C18 1.531, H22 1.090
C12: C9 1.531, C16 1.505, H17 1.091, H19 1.091
C13: C1 1.392, C16 1.394, H21 1.083
C16: C2 1.397, C12 1.505, C13 1.394
C18: C9 1.531, H10 1.089, H14 1.090, C20 1.464
C20: N8 1.157, C18 1.464

Triple bond: N8#C20
Aromatic bonds: C1:C4, C1:C13, C2:C6, C2:C16, C4:C6, C13:C16

SMILES: N#CCCCc1ccccc1

Atoms in the order of the SMILES: N8, C20, C18, C9, C12, C16, C13, C1, C4, C6, C2

---

H1: at (-2.942, -2.575, 2.407)
C2: at (0.173, -0.996, 0.066)
H3: at (0.162, -2.775, 1.294)
H4: at (-1.970, -4.008, 2.123)
C5: at (-1.809, -2.503, 0.599)
H6: at (-1.481, 0.224, -0.701)
C7: at (0.199, 2.659, -0.929)
H8: at (2.219, 3.348, -1.312)
H9: at (0.975, 4.511, -1.764)
H10: at (-3.455, -3.744, 1.169)
H11: at (1.606, -0.426, 1.574)
C12: at (-0.544, 0.332, -0.158)
H13: at (0.228, -1.509, -0.898)
C14: at (1.220, 3.450, -1.736)
H15: at (-0.651, -1.413, 2.019)
H16: at (2.336, -1.300, 0.241)
H17: at (0.174, 3.029, 0.101)
C18: at (1.823, 0.802, -0.210)
H19: at (1.259, 3.089, -2.764)
H20: at (-0.799, 2.822, -1.343)
H21: at (2.081, 1.569, 0.523)
O22: at (-2.208, -2.374, -0.537)
C23: at (-0.489, -1.923, 1.062)
C24: at (-2.600, -3.264, 1.634)
H25: at (-0.761, 0.798, 0.812)
C26: at (1.582, -0.555, 0.490)
H27: at (2.648, 0.755, -0.920)
H28: at (0.528, 0.807, -1.936)
C29: at (0.493, 1.169, -0.903)

Bonds of each atom but hydrogen, with their lengths:
C2: C12 1.526, H13 1.093, C23 1.513, C26 1.536
C5: O22 1.211, C23 1.514, C24 1.509
C7: C14 1.523, H17 1.095, H20 1.093, C29 1.519
C12: C2 1.526, H6 1.088, H25 1.098, C29 1.527
C14: C7 1.523, H8 1.090, H9 1.089, H19 1.090
C18: H21 1.092, C26 1.546, H27 1.089, C29 1.544
O22: C5 1.211
C23: C2 1.513, H3 1.097, C5 1.514, H15 1.096
C24: H1 1.091, H4 1.091, C5 1.509, H10 1.085
C26: C2 1.536, H11 1.092, H16 1.089, C18 1.546
C29: C7 1.519, C12 1.527, C18 1.544, H28 1.095

Double bond: C5=O22

SMILES: CC[C@H]1CC[C@@H](CC(C)=O)C1

Atoms in the order of the SMILES: C14, C7, C29, C18, C26, C2, C23, C5, C24, O22, C12